# Calculated vibrations (isolated molecules, harmonic)

## CS(=O)(=O)[C@H]1CC[C@](N)(C#N)C[C@](O)(NC(=O)CCl)[C@]1(F)C(N)=O, C12H18ClFN4O5S

Harmonic vibrations (cm^-1): 28, 36, 49, 64, 75, 103, 114, 122, 128, 142, 149, 167, 179, 197, 206, 216, 224, 248, 251, 257, 261, 285, 303, 322, 332, 337, 346, 356, 373, 380, 420, 438, 458, 467, 471, 496, 519, 536, 540, 562, 580, 588, 616, 624, 640, 653, 684, 735, 748, 760, 774, 795, 808, 841, 896, 913, 925, 946, 961, 972, 979, 1001, 1025, 1036, 1073, 1080, 1104, 1116, 1122, 1158, 1164, 1184, 1201, 1208, 1217, 1237, 1262, 1277, 1289, 1302, 1309, 1336, 1351, 1367, 1374, 1384, 1396, 1408, 1426, 1437, 1459, 1460, 1464, 1475, 1493, 1497, 1548, 1626, 1656, 1728, 1753, 2289, 3050, 3058, 3063, 3078, 3081, 3097, 3099, 3104, 3137, 3166, 3172, 3173, 3484, 3490, 3584, 3612, 3690, 3748
Zero-point energy: 848.0 kJ/mol
Entropy at 298.15 K (vibrations below 60 cm^-1 counted as 60): 681.5 J/(mol K)
Rotational constants (GHz): 0.302, 0.179, 0.155

## CS(=O)(=O)[C@H]1CC[C@](N)(C#N)C[C@@](O)(NC(=O)CCl)[C@]1(F)C(N)=O, C12H18ClFN4O5S

Harmonic vibrations (cm^-1): 30, 45, 48, 64, 72, 83, 102, 115, 139, 142, 156, 166, 177, 195, 211, 224, 235, 244, 272, 283, 289, 302, 314, 337, 345, 359, 360, 368, 398, 415, 421, 432, 448, 470, 478, 509, 512, 545, 563, 576, 579, 592, 625, 635, 667, 725, 757, 766, 770, 780, 783, 811, 813, 881, 888, 926, 941, 945, 974, 980, 986, 1012, 1029, 1034, 1071, 1087, 1098, 1118, 1129, 1141, 1157, 1175, 1182, 1210, 1212, 1237, 1266, 1287, 1293, 1314, 1345, 1354, 1357, 1369, 1377, 1386, 1398, 1407, 1416, 1451, 1460, 1468, 1485, 1495, 1496, 1515, 1580, 1623, 1661, 1711, 1758, 2276, 3047, 3063, 3068, 3077, 3084, 3114, 3116, 3118, 3130, 3163, 3183, 3213, 3426, 3458, 3492, 3572, 3577, 3714
Zero-point energy: 851.3 kJ/mol
Entropy at 298.15 K (vibrations below 60 cm^-1 counted as 60): 675.8 J/(mol K)
Rotational constants (GHz): 0.247, 0.217, 0.175